Relaxed molecules, computed positions (bohr). Atoms in the order of the SMILES, hydrogens last

atom x y z
C1 0.989 0.860 6.369
C2 0.637 -0.770 4.080
O3 0.618 -3.048 4.087
O4 0.400 0.650 1.987
C5 0.111 -0.671 -0.393
C6 2.674 -0.708 -1.700
Si7 5.259 -2.468 -0.019
C8 -2.037 0.643 -1.842
C9 -1.427 3.408 -2.395
C10 -4.436 0.492 -0.237
C11 -2.496 -0.771 -4.317
H12 2.935 1.534 6.389
H13 -0.250 2.495 6.300
H14 0.645 -0.251 8.056
H15 -0.488 -2.597 0.030
H16 2.477 -1.582 -3.559
H17 3.317 1.228 -2.020
H18 7.573 -2.249 -1.568
H19 4.614 -5.161 0.265
H20 5.788 -1.359 2.487
H21 -3.039 4.306 -3.310
H22 -1.019 4.435 -0.657
H23 0.190 3.591 -3.659
H24 -4.877 -1.466 0.243
H25 -6.034 1.270 -1.277
H26 -4.232 1.555 1.512
H27 -2.804 -2.782 -3.983
H28 -4.176 -0.019 -5.245
H29 -0.918 -0.563 -5.625

Bonds of each atom but hydrogen, with their lengths:
C1: C2 2.832, H12 2.060, H13 2.053, H14 2.049
C2: C1 2.832, O3 2.278, O4 2.540
O3: C2 2.278
O4: C2 2.540, C5 2.737
C5: O4 2.737, C6 2.877, C8 2.905, H15 2.061
C6: C5 2.877, Si7 3.550, H16 2.064, H17 2.065
Si7: C6 3.550, H18 2.793, H19 2.784, H20 2.791
C8: C5 2.905, C9 2.885, C10 2.890, C11 2.887
C9: C8 2.885, H21 2.060, H22 2.060, H23 2.061
C10: C8 2.890, H24 2.064, H25 2.059, H26 2.057
C11: C8 2.887, H27 2.062, H28 2.061, H29 2.060

Double bond: C2=O3

C5 [C@H]: H15, C6, C8 anticlockwise seen from O4

SMILES: CC(=O)O[C@H](C[SiH3])C(C)(C)C


atom x y z
C1 -1.924 -2.689 3.473
C2 -2.056 -0.227 2.943
C3 -1.038 1.765 4.679
C4 -3.259 0.615 0.511
C5 -1.506 2.195 -1.188
C6 0.789 0.714 -1.971
C7 3.171 1.276 -1.004
C8 5.283 -0.142 -1.671
C9 4.968 -2.139 -3.323
F10 6.991 -3.525 -3.977
C11 2.636 -2.752 -4.337
C12 0.555 -1.310 -3.647
N13 -5.448 2.302 1.123
O14 -7.325 1.787 -0.062
H15 -1.048 -3.352 5.197
H16 -2.670 -4.094 2.192
H17 -0.409 0.927 6.448
H18 0.568 2.742 3.831
H19 -2.471 3.187 5.088
H20 -3.988 -1.000 -0.542
H21 -0.953 3.913 -0.196
H22 -2.590 2.766 -2.849
H23 3.395 2.849 0.282
H24 7.136 0.279 -0.934
H25 2.475 -4.316 -5.637
H26 -1.279 -1.766 -4.432

Bonds of each atom but hydrogen, with their lengths:
C1: C2 2.522, H15 2.044, H16 2.042
C2: C1 2.522, C3 2.832, C4 2.841
C3: C2 2.832, H17 2.056, H18 2.062, H19 2.060
C4: C2 2.841, C5 2.908, N13 2.831, H20 2.061
C5: C4 2.908, C6 2.841, H21 2.059, H22 2.064
C6: C5 2.841, C7 2.632, C12 2.638
C7: C6 2.632, C8 2.630, H23 2.044
C8: C7 2.630, C9 2.611, H24 2.038
C9: C8 2.611, F10 2.538, C11 2.616
F10: C9 2.538
C11: C9 2.616, C12 2.624, H25 2.040
C12: C6 2.638, C11 2.624, H26 2.046
N13: C4 2.831, O14 2.279
O14: N13 2.279

Double bonds: C1=C2, N13=O14
Aromatic bonds: C6:C7, C6:C12, C7:C8, C8:C9, C9:C11, C11:C12

C4 [C@H]: H20, C5, N13 anticlockwise seen from C2

SMILES: C=C(C)[C@H](Cc1ccc(F)cc1)N=O


atom x y z
C1 4.092 -2.194 1.221
S2 1.235 -0.768 2.347
O3 -0.231 -2.825 3.615
C4 -0.370 -0.657 -0.773
O5 -1.143 -3.120 -1.255
C6 -2.615 1.146 -0.662
C7 -1.903 3.865 -1.084
F8 -3.924 5.369 -0.989
F9 -0.250 4.706 0.638
F10 -0.823 4.193 -3.354
H11 5.152 -2.775 2.881
H12 5.160 -0.791 0.159
H13 3.613 -3.819 0.058
H14 0.998 -0.071 -2.197
H15 -1.466 -3.866 0.406
H16 -3.601 0.993 1.142
H17 -3.924 0.614 -2.156

Bonds of each atom but hydrogen, with their lengths:
C1: S2 3.386, H11 2.053, H12 2.058, H13 2.055
S2: C1 3.386, O3 2.826, C4 3.510
O3: S2 2.826
C4: S2 3.510, O5 2.626, C6 2.882, H14 2.060
O5: C4 2.626, H15 1.849
C6: C4 2.882, C7 2.842, H16 2.062, H17 2.056
C7: C6 2.842, F8 2.521, F9 2.531, F10 2.535
F8: C7 2.521
F9: C7 2.531
F10: C7 2.535

Double bond: S2=O3

C4 [C@@H]: H14, O5, C6 clockwise seen from S2

SMILES: C[S@](=O)[C@@H](O)CC(F)(F)F


atom x y z
C1 0.830 -2.800 0.015
N2 1.296 -0.098 -0.068
C3 3.167 0.567 1.829
C4 -1.034 1.320 0.351
Si5 -3.250 1.314 -2.426
H6 2.586 -3.809 -0.342
H7 0.091 -3.403 1.866
H8 -0.529 -3.343 -1.427
H9 4.904 -0.480 1.480
H10 2.511 0.130 3.756
H11 3.583 2.576 1.720
H12 -0.536 3.301 0.660
H13 -2.017 0.699 2.087
H14 -4.079 -1.257 -3.130
H15 -5.513 2.798 -1.738
H16 -2.010 2.490 -4.627

Bonds of each atom but hydrogen, with their lengths:
C1: N2 2.743, H6 2.056, H7 2.082, H8 2.055
N2: C1 2.743, C3 2.746, C4 2.760
C3: N2 2.746, H9 2.058, H10 2.082, H11 2.055
C4: N2 2.760, Si5 3.553, H12 2.066, H13 2.089
Si5: C4 3.553, H14 2.792, H15 2.792, H16 2.787

SMILES: CN(C)C[SiH3]


atom x y z
C1 0.354 -0.336 -3.352
C2 -0.148 0.088 -0.901
C3 -2.748 0.314 -0.015
C4 -3.455 0.897 2.328
F5 -5.923 1.008 2.897
C6 1.976 0.395 0.954
N7 4.057 -1.045 0.485
O8 1.876 1.863 2.722
H9 -1.162 -0.515 -4.710
H10 2.268 -0.432 -4.052
H11 -4.221 -0.028 -1.393
H12 -2.236 1.349 3.893
H13 5.431 -0.998 1.792
H14 3.932 -2.558 -0.646

Bonds of each atom but hydrogen, with their lengths:
C1: C2 2.538, H9 2.043, H10 2.040
C2: C1 2.538, C3 2.756, C6 2.837
C3: C2 2.756, C4 2.516, H11 2.046
C4: C3 2.516, F5 2.535, H12 2.035
F5: C4 2.535
C6: C2 2.837, N7 2.574, O8 2.300
N7: C6 2.574, H13 1.897, H14 1.893
O8: C6 2.300

Double bonds: C1=C2, C3=C4, C6=O8

C3=C4 E: C2 and F5 on opposite sides

SMILES: C=C(/C=C/F)C(N)=O


atom x y z
N1 2.466 1.306 7.540
N2 1.757 -0.525 6.672
N3 0.936 -2.576 5.942
C4 1.199 -2.978 3.179
C5 0.405 -5.675 2.630
C6 0.563 -6.217 -0.196
C7 -0.989 -4.323 -1.714
C8 -0.205 -1.607 -1.149
C9 -1.797 0.271 -2.674
C10 -0.971 2.971 -2.342
C11 -2.315 4.629 -0.800
C12 -1.495 7.100 -0.433
C13 0.695 7.948 -1.610
C14 2.052 6.313 -3.158
C15 1.220 3.846 -3.519
C16 -0.386 -1.098 1.686
H17 3.193 -2.740 2.668
H18 -1.537 -5.924 3.292
H19 1.587 -6.979 3.701
H20 2.537 -6.117 -0.800
H21 -0.078 -8.138 -0.575
H22 -2.993 -4.547 -1.249
H23 -0.799 -4.698 -3.736
H24 1.773 -1.370 -1.718
H25 -1.682 -0.246 -4.670
H26 -3.775 0.077 -2.113
H27 -4.022 3.978 0.123
H28 -2.564 8.358 0.769
H29 1.338 9.865 -1.325
H30 3.752 6.958 -4.089
H31 2.280 2.588 -4.737
H32 0.213 0.830 2.109
H33 -2.357 -1.281 2.294

Bonds of each atom but hydrogen, with their lengths:
N1: N2 2.147
N2: N1 2.147, N3 2.327
N3: N2 2.327, C4 2.804
C4: N3 2.804, C5 2.865, C16 2.877, H17 2.072
C5: C4 2.865, C6 2.882, H18 2.067, H19 2.060
C6: C5 2.882, C7 2.881, H20 2.067, H21 2.060
C7: C6 2.881, C8 2.883, H22 2.069, H23 2.065
C8: C7 2.883, C9 2.896, C16 2.886, H24 2.072
C9: C8 2.896, C10 2.843, H25 2.065, H26 2.065
C10: C9 2.843, C11 2.633, C15 2.637
C11: C10 2.633, C12 2.629, H27 2.047
C12: C11 2.629, C13 2.627, H28 2.042
C13: C12 2.627, C14 2.629, H29 2.042
C14: C13 2.629, C15 2.628, H30 2.043
C15: C10 2.637, C14 2.628, H31 2.047
C16: C4 2.877, C8 2.886, H32 2.063, H33 2.071

Double bonds: N1=N2, N2=N3
Aromatic bonds: C10:C11, C10:C15, C11:C12, C12:C13, C13:C14, C14:C15

C8 [C@@H]: H24, C9, C16 clockwise seen from C7

SMILES: [N-]=[N+]=N[C@H]1CCC[C@@H](Cc2ccccc2)C1